**Computed enthalpies of isomers (gas phase, 298.15 K)**

C6H9NO2 (±0.008 eV):

isomer: enthalpy above the lowest of these (eV)
CC(=O)C/C=C/C=N/O: 0.000
CC(=O)C/C=C\C=N/O: 0.108
CC(=O)C/C=C/C=N\O: 0.028
CC(=O)C/C=C\C=N\O: 0.070

C15H22FNO3S (±0.013 eV):

C[C@@]1(S(=O)(=O)Nc2cccc(CO)c2)CCC[C@@H](F)CC1: 0.000
C[C@@]1(S(=O)(=O)Nc2cccc(CO)c2)CCC[C@H](F)CC1: 0.032

C13H19NO2Si (±0.012 eV):

C[Si](C)(C)C(=O)/C=C/[C@@H](O)c1ccc(N)cc1: 0.000
C[Si](C)(C)C(=O)/C=C\[C@@H](O)c1ccc(N)cc1: 0.062

C7H9NO2S (±0.02 eV):

CC#C/C=C/C=N/S(C)(=O)=O: 0.024
S[C@H]1C[C@@H](Oc2ccon2)C1: 0.000
CC#C[C@@H]1C(=O)N[C@H]1[S@](C)=O: 0.144

C11H12N4O2 (±0.03 eV):

N#Cc1ccc([C@@H](N)C(=O)NCC(N)=O)cc1: 0.832
CC(=O)Nc1ccc2nc(NC(C)=O)[nH]c2c1: 0.000
CN(C)c1cc(-c2ccc([N+](=O)[O-])cc2)n[nH]1: 5.093

C10H13N2O2P (±0.03 eV):

CP(C)/C=N/Cc1ccc([N+](=O)[O-])cc1: 3.879
C=C(NC(=O)c1ccc(O)nc1)P(C)C: 0.543
CP(C)[C@@H]1CCc2cnc(C(=O)O)nc21: 0.000
CP(C)/C=N\OC(=O)Cc1ccncc1: 2.267
C=Cc1nnc(C(=O)OC)cc1P(C)C: 2.123
CP(C)[C@@H]1CN1c1ccc([N+](=O)[O-])cc1: 4.384
CP(C)CC(=N)c1ccc([N+](=O)[O-])cc1: 3.409
COc1ccc(C#N)c([P@@](C)CNO)c1: 2.939
CP(C)CC(=O)O/N=C/c1ccncc1: 2.098
CP(C)C/N=C/c1ccc([N+](=O)[O-])cc1: 3.666

C8H17NO (±0.02 eV):

CC[C@@H]1CO[C@@H](N(C)C)C1: 0.000
CO[C@@H]1NC[C@H]1C(C)(C)C: 0.527

C9H11N3O5S (±0.03 eV):

CC(=O)NCNS(=O)(=O)c1cccc([N+](=O)[O-])c1: 0.817
CC(=O)Nc1cccc(S(=O)(=O)NC[N+](=O)[O-])c1: 0.811
CCS(=O)(=O)[C@@H]1c2nncnc2O[C@H]1C(=O)OC: 0.000